Molecules relaxed and distorted: calculated positions (Å); atoms in the order of the SMILES, hydrogens last

# C#CCNC(=S)NC(=C)C

Relaxed:
atom x y z
C1 3.508 -1.453 1.600
C2 2.958 -1.224 0.553
C3 2.279 -0.931 -0.706
N4 0.930 -0.469 -0.431
C5 0.072 -0.176 -1.420
S6 0.420 -0.408 -3.031
N7 -1.131 0.364 -1.051
C8 -1.689 0.590 0.215
C9 -1.454 -0.155 1.304
C10 -2.629 1.756 0.224
H11 4.002 -1.662 2.516
H12 2.226 -1.821 -1.332
H13 2.833 -0.181 -1.273
H14 0.729 -0.143 0.501
H15 -1.656 0.688 -1.848
H16 -1.921 0.123 2.236
H17 -0.856 -1.052 1.287
H18 -2.108 2.674 -0.049
H19 -3.430 1.601 -0.501
H20 -3.079 1.878 1.206

3.460 eV higher:
atom x y z
C1 3.478 -1.516 1.653
C2 2.881 -1.440 0.508
C3 2.377 -0.948 -0.822
N4 0.964 -0.416 -0.468
C5 0.008 -0.112 -1.487
S6 0.379 -0.352 -2.945
N7 -1.101 0.450 -1.010
C8 -1.770 0.683 0.160
C9 -1.415 -0.142 1.295
C10 -2.684 1.814 0.143
H11 3.895 -1.655 2.468
H12 2.186 -1.832 -1.304
H13 2.855 -0.145 -1.306
H14 0.693 -0.217 0.406
H15 -1.693 0.595 -1.765
H16 -2.033 0.099 2.322
H17 -0.828 -0.959 1.361
H18 -2.130 2.652 -0.163
H19 -3.477 1.686 -0.503
H20 -3.009 1.789 1.243

# COC(=O)N(CC#N)C(=O)O

1.138 eV higher:
atom x y z
C1 0.866 -1.515 -2.049
O2 0.452 -0.386 -1.174
C3 -0.213 -0.720 -0.195
O4 -0.612 -1.806 0.123
N5 -0.506 0.508 0.530
C6 -0.016 1.745 0.229
C7 1.437 1.865 0.388
N8 2.527 1.788 0.691
C9 -1.273 0.353 1.852
O10 -1.492 1.389 2.402
O11 -1.709 -0.850 2.172
H12 1.416 -1.092 -2.922
H13 -0.072 -1.990 -2.428
H14 1.458 -2.251 -1.460
H15 -0.525 2.405 0.858
H16 -0.199 1.889 -0.805
H17 -1.457 -1.487 1.538

Relaxed:
atom x y z
C1 0.822 -1.511 -2.029
O2 0.463 -0.386 -1.205
C3 -0.265 -0.691 -0.142
O4 -0.645 -1.817 0.123
N5 -0.536 0.426 0.615
C6 0.009 1.721 0.227
C7 1.457 1.800 0.459
N8 2.598 1.854 0.635
C9 -1.289 0.390 1.831
O10 -1.473 1.396 2.452
O11 -1.744 -0.793 2.184
H12 1.418 -1.091 -2.829
H13 -0.073 -1.987 -2.417
H14 1.398 -2.224 -1.449
H15 -0.492 2.465 0.839
H16 -0.192 1.912 -0.822
H17 -1.455 -1.463 1.525